Computed conformers (isolated molecules, atoms numbered as in the SMILES, hydrogens last, ±0.4 kJ/mol)

Fc1ccc(Sc2nnc(OC(F)(F)F)s2)cc1C(F)(F)F:

| conformer | shape | ΔE (kJ/mol) |
| --- | --- | --- |
| 1 | C4-C5-S6-C7 86°; C5-S6-C7-N8 -2°; N9-C10-O11-C12 4°; C10-O11-C12-F13 179°; C17-C18-C19-F20 1° | 0.00 |
| 2 | C4-C5-S6-C7 83°; C5-S6-C7-N8 -5°; N9-C10-O11-C12 -5°; C10-O11-C12-F13 63°; C17-C18-C19-F20 0° | 0.03 |
| 3 | C4-C5-S6-C7 -95°; C5-S6-C7-N8 2°; N9-C10-O11-C12 0°; C10-O11-C12-F13 -180°; C17-C18-C19-F20 1° | 0.04 |
| 4 | C4-C5-S6-C7 -103°; C5-S6-C7-N8 -167°; N9-C10-O11-C12 7°; C10-O11-C12-F13 177°; C17-C18-C19-F20 0° | 0.09 |
| 5 | C4-C5-S6-C7 60°; C5-S6-C7-N8 -89°; N9-C10-O11-C12 -4°; C10-O11-C12-F13 -179°; C17-C18-C19-F20 118° | 0.72 |

C(=N/c1cccnc1)/[C@@]12COC[C@@H]3CC[C@@]31CCNCO2:

| conformer | shape | ΔE (kJ/mol) |
| --- | --- | --- |
| 1 | C1-N2-C3-C4 119°; N2-C1-C9-C10 103° | 0.00 |
| 2 | C1-N2-C3-C4 -70°; N2-C1-C9-C10 98° | 6.29 |
| 3 | C1-N2-C3-C4 120°; N2-C1-C9-C10 98° | 8.43 |

C(=N\c1cccnc1)/[C@@]12COC[C@@H]3CC[C@]31CCNCO2:

| conformer | shape | ΔE (kJ/mol) |
| --- | --- | --- |
| 1 | C1-N2-C3-C4 43°; N2-C1-C9-C10 -37° | 0.00 |
| 2 | C1-N2-C3-C4 44°; N2-C1-C9-C10 160°; C1 on C9 axial; O21 on C9 equatorial; C14 on C13 equatorial; C15 on C16 equatorial; C17 on C16 axial | 3.24 |
| 3 | C1-N2-C3-C4 133°; N2-C1-C9-C10 135°; C1 on C9 axial; O21 on C9 equatorial; C14 on C13 equatorial; C15 on C16 equatorial; C17 on C16 axial | 3.74 |
| 4 | C1-N2-C3-C4 -134°; N2-C1-C9-C10 -8°; C1 on C9 axial; O21 on C9 equatorial; C14 on C13 equatorial; C15 on C16 equatorial; C17 on C16 axial | 5.00 |
| 5 | C1-N2-C3-C4 44°; N2-C1-C9-C10 -14°; C1 on C9 axial; O21 on C9 equatorial; C14 on C13 equatorial; C15 on C16 equatorial; C17 on C16 axial | 7.54 |

O=Cc1cc(-c2ccco2)[nH]n1:

| conformer | shape | ΔE (kJ/mol) |
| --- | --- | --- |
| 1 | O1-C2-C3-C4 0°; C4-C5-C6-C7 1° | 0.00 |
| 2 | O1-C2-C3-C4 0°; C4-C5-C6-C7 -180° | 5.91 |
| 3 | O1-C2-C3-C4 180°; C4-C5-C6-C7 0° | 16.20 |
| 4 | O1-C2-C3-C4 180°; C4-C5-C6-C7 -179° | 21.02 |

Cc1nc(CN)co1:

| conformer | shape | ΔE (kJ/mol) |
| --- | --- | --- |
| 1 | N3-C4-C5-N6 58°; C4-C5-N6-H14 -56° | 0.00 |
| 2 | N3-C4-C5-N6 60°; C4-C5-N6-H14 -170° | 3.46 |

CC(=O)O[C@@H]1C(=O)NC(=O)[C@@H]1C(C)C:

| conformer | shape | ΔE (kJ/mol) |
| --- | --- | --- |
| 1 | C1-C2-O4-C5 179°; C2-O4-C5-C6 -161°; C9-C11-C12-C13 74° | 0.00 |
| 2 | C1-C2-O4-C5 174°; C2-O4-C5-C6 -98°; C9-C11-C12-C13 73° | 2.50 |
| 3 | C1-C2-O4-C5 177°; C2-O4-C5-C6 -143°; C9-C11-C12-C13 169° | 6.45 |
| 4 | C1-C2-O4-C5 -178°; C2-O4-C5-C6 51°; C9-C11-C12-C13 55° | 9.56 |